Computed bond strengths (isolated molecules, 298.15 K, some bonds left out, machine-learned potential, ±1.9 kJ/mol):

**C#CC(O)CC(F)F**

| bond | radicals formed | bond dissociation enthalpy (kJ/mol) |
| --- | --- | --- |
| C-C | [C]#C + O[CH]CC(F)F | 495.3 |
| C-O | C#C[CH]CC(F)F + [OH] (hydroxyl radical) | 347.0 |
| C-C | C#C[CH]O + [CH2]C(F)F | 323.8 |
| C-C | C#CC([CH2])O + F[CH]F | 407.4 |
| C-F | C#CC(O)C[CH]F + [F] (fluorine atom) | 507.8 |
| C-H | [C]#CC(O)CC(F)F + [H] (hydrogen atom) | 558.7 |
| C-H | C#C[C](O)CC(F)F + [H] (hydrogen atom) | 350.2 |
| O-H | C#CC([O])CC(F)F + [H] (hydrogen atom) | 453.6 |
| C-H | C#CC(O)[CH]C(F)F + [H] (hydrogen atom) | 434.0 |
| C-H | C#CC(O)C[C](F)F + [H] (hydrogen atom) | 429.3 |

**CC(N=[N+]=[N-])N(C)C**

| bond | radicals formed | bond dissociation enthalpy (kJ/mol) |
| --- | --- | --- |
| C-C | [CH3] (methyl radical) + CN(C)[CH]N=[N+]=[N-] | 336.5 |
| C-N | C[CH]N(C)C + [N]=[N+]=[N-] | 287.5 |
| C-N | C[CH]N=[N+]=[N-] + C[N]C | 307.0 |
| C-N | C[N]C(C)N=[N+]=[N-] + [CH3] (methyl radical) | 335.2 |
| C-H | [CH2]C(N=[N+]=[N-])N(C)C + [H] (hydrogen atom) | 427.6 |
| C-H | C[C](N=[N+]=[N-])N(C)C + [H] (hydrogen atom) | 376.8 |
| C-H | [CH2]N(C)C(C)N=[N+]=[N-] + [H] (hydrogen atom) | 388.9 |

**CC#CC=C(C)O**

| bond | radicals formed | bond dissociation enthalpy (kJ/mol) |
| --- | --- | --- |
| C-C | [CH3] (methyl radical) + [C]#CC=C(C)O | 477.2 |
| C-C | [C]#CC + [CH]=C(C)O | 600.6 |
| C-C | CC#CC=[C]O + [CH3] (methyl radical) | 452.6 |
| C-O | C[C]=CC#CC + [OH] (hydroxyl radical) | 478.9 |
| C-H | [CH2]C#CC=C(C)O + [H] (hydrogen atom) | 364.5 |
| C-H | CC#C[C]=C(C)O + [H] (hydrogen atom) | 443.9 |
| C-H | [CH2]C(O)=CC#CC + [H] (hydrogen atom) | 362.7 |

**N#CCC(=O)C(=O)C#N**

| bond | radicals formed | bond dissociation enthalpy (kJ/mol) |
| --- | --- | --- |
| C-C | [C]#N + [CH2]C(=O)C(=O)C#N | 449.1 |
| C-C | [CH2]C#N + N#CC(=O)[C]=O | 292.8 |
| C-C | N#CC[C]=O + N#C[C]=O | 302.4 |
| C-C | N#CCC(=O)[C]=O + [C]#N | 418.9 |
| C-H | N#C[CH]C(=O)C(=O)C#N + [H] (hydrogen atom) | 372.1 |

**SC=CCCl**

| bond | radicals formed | bond dissociation enthalpy (kJ/mol) |
| --- | --- | --- |
| C-S | [SH] (sulfanyl radical) + [CH]=CCCl | 364.3 |
| C-C | [CH]=CS + [CH2]Cl | 414.9 |
| C-Cl | [CH2]C=CS + [Cl] (chlorine atom) | 279.0 |
| S-H | [S]C=CCCl + [H] (hydrogen atom) | 338.1 |
| C-H | S[C]=CCCl + [H] (hydrogen atom) | 439.7 |
| C-H | SC=[C]CCl + [H] (hydrogen atom) | 456.5 |
| C-H | SC=C[CH]Cl + [H] (hydrogen atom) | 342.1 |

**N#CC=CC=O**

| bond | radicals formed | bond dissociation enthalpy (kJ/mol) |
| --- | --- | --- |
| C-C | [C]#N + [CH]=CC=O | 544.2 |
| C-C | [CH]=CC#N + [CH]=O (formyl radical) | 405.0 |
| C-H | N#C[C]=CC=O + [H] (hydrogen atom) | 446.0 |
| C-H | N#CC=[C]C=O + [H] (hydrogen atom) | 470.6 |
| C-H | N#CC=C[C]=O + [H] (hydrogen atom) | 380.8 |

**CCC(=O)C(=O)CBr**

| bond | radicals formed | bond dissociation enthalpy (kJ/mol) |
| --- | --- | --- |
| C-C | [CH3] (methyl radical) + [CH2]C(=O)C(=O)CBr | 349.8 |
| C-C | [CH2]C (ethyl radical) + O=[C]C(=O)CBr | 348.2 |
| C-C | CC[C]=O + O=[C]CBr | 303.6 |
| C-C | CCC(=O)[C]=O + [CH2]Br | 337.0 |
| C-Br | [CH2]C(=O)C(=O)CC + [Br] (bromine atom) | 253.3 |
| C-H | [CH2]CC(=O)C(=O)CBr + [H] (hydrogen atom) | 427.9 |
| C-H | C[CH]C(=O)C(=O)CBr + [H] (hydrogen atom) | 374.5 |
| C-H | CCC(=O)C(=O)[CH]Br + [H] (hydrogen atom) | 375.5 |

**O=[N+]([O-])N1CCNCC1**

| bond | radicals formed | bond dissociation enthalpy (kJ/mol) |
| --- | --- | --- |
| C-H | O=[N+]([O-])N1[CH]CNCC1 + [H] (hydrogen atom) | 394.2 |
| C-H | O=[N+]([O-])N1C[CH]NCC1 + [H] (hydrogen atom) | 389.7 |
| N-H | O=[N+]([O-])N1CC[N]CC1 + [H] (hydrogen atom) | 400.9 |
| N-N | O=[N+][O-] + C1CNCC[N]1 | 201.1 |